**Geometry (computed, isolated molecules, Å, at the energy minimum)**

30
C10H12ClFN4O2
N -0.9788 0.2715 2.6945
C -0.9636 -0.2099 1.4330
H -2.4734 -1.0583 -1.4930
H 1.6815 -1.0382 -0.4424
C -1.7631 -1.1616 -0.6818
H 0.8315 0.8032 -1.3556
C -0.3322 -0.8959 -1.1737
C 2.4139 -0.5058 2.8198
H -1.0821 3.2974 -2.8374
C 0.3266 -0.6180 1.1794
F -1.7970 -2.4776 -0.2408
C -0.3002 2.5513 -2.7416
C -2.1170 -0.2613 0.4913
Cl -0.0512 -1.9293 -2.6356
C -0.9194 1.2517 -2.2946
H -2.3595 0.7320 0.1103
C 1.0319 -0.3233 2.3763
O 3.3216 -0.2559 0.7956
O -2.0414 0.9138 -2.6146
H -3.0111 -0.6665 0.9660
H 2.5525 -0.6299 3.8856
H 0.6491 -2.3827 0.0063
H 4.2251 -0.2574 0.4714
H -1.7573 0.6524 3.2003
N 3.5121 -0.4888 2.1669
H 0.4695 2.9052 -2.0591
N -0.1127 0.4834 -1.4951
C 0.6827 -1.3005 -0.1053
N 0.2139 0.2034 3.2961
H 0.1480 2.3958 -3.7224
SMILES: CC(=O)N[C@@]1(Cl)Cc2c(/C=N\O)n[nH]c2C[C@@H]1F

29
C8H14ClN3O3
H -2.5205 2.2100 1.5224
H 0.9411 1.7364 -1.7184
H 0.1933 -0.7733 1.3984
H 1.4636 -3.2978 0.2260
H 2.6371 -0.5539 1.3189
C -2.2660 2.9008 0.7218
O -2.1633 -1.4924 0.3024
C 2.0761 -0.5735 0.3838
H 1.5780 -2.7936 1.9131
H 0.4460 -1.6880 -1.4981
H 1.4050 1.4574 0.6493
H -3.1581 3.0908 0.1263
C -0.2578 0.2752 -1.1097
O -1.5193 -2.9189 -1.1931
C 0.7484 -1.2932 0.6142
C 1.8665 0.8391 -0.1301
O -0.5331 3.0858 -0.9133
H 2.6642 -1.1369 -0.3447
H -1.7437 0.4585 0.3303
C -0.0593 -1.1853 -0.6788
H 2.8197 1.2923 -0.3936
H 0.0165 -3.2475 1.2371
N 1.0564 0.7993 -1.3505
N -1.3587 -1.9178 -0.5248
C -1.1975 2.3634 -0.1944
Cl -1.1249 0.2618 -2.7027
H -1.9285 3.8452 1.1371
N -1.0398 1.0013 -0.1478
C 0.9584 -2.7452 1.0188
SMILES: CC(=O)N[C@@]1(Cl)NCC[C@H](C)[C@H]1[N+](=O)[O-]

41
C14H18BBrClNO3S2
H -2.7657 3.3251 -1.8384
H 2.2891 -1.6719 1.9601
O -0.4651 -2.4197 2.1979
O 0.2270 -4.6462 2.1435
H 3.2890 -1.8103 0.4915
C -0.2317 -2.2561 -0.8685
H 0.2162 5.0157 0.7045
C -1.1579 1.9181 -1.6838
O 2.4672 0.4709 -0.5143
C 1.4945 -3.7661 -0.6669
H -1.9549 5.0731 -0.4534
H -0.3020 2.3886 -2.1698
C 2.0659 -0.0727 0.4992
C 2.8701 -1.1236 1.2221
H 0.0601 -1.5237 -2.9164
H 0.2194 0.3651 -1.2634
H -2.6220 2.6409 -0.2381
Br 2.7177 -5.0272 -0.0028
H 0.4944 -0.3622 1.7859
C -1.2552 4.2612 -0.6708
H -0.6867 -2.6805 3.0959
H -1.7135 1.4015 -2.4695
B 0.0516 -3.4679 1.4892
H -0.6483 4.5839 -1.5199
H 3.6929 -0.6206 1.7285
C -0.0026 1.2846 0.5815
C 0.4265 -3.2119 -0.0078
C -1.4804 -1.5574 -0.5123
H -2.3110 -2.1955 -0.2316
Cl -1.2613 1.4375 1.8761
S 0.9378 2.8464 0.4416
N 0.8897 0.2664 1.1035
C -2.0417 3.0181 -1.0824
C 0.3735 -2.1391 -2.0892
C -0.3595 4.1021 0.5472
H -0.9419 3.9278 1.4494
H -2.6585 0.1251 -0.2299
C -0.6325 0.8163 -0.7545
H 0.6398 -5.3264 1.6079
C -1.6720 -0.2348 -0.4981
S 1.7421 -3.1547 -2.2435
SMILES: CC(=O)N[C@@]1(Cl)SCCCC[C@@H]1/C=C\c1csc(Br)c1B(O)O

33
C9H13BrFN3O5S
H -1.7034 -0.5499 2.3862
H 0.6738 0.6284 1.0905
H 0.2941 0.3903 -0.6195
O 0.9056 3.0648 -0.9835
C -2.3952 -0.2613 -0.2430
C -1.4677 1.9967 0.3548
C 3.8255 -2.7309 0.0273
H 2.2766 -0.7672 0.2082
O -1.3598 2.8787 1.1559
O 1.7345 -3.8627 0.3069
H 4.2891 -2.6153 1.0065
C 0.3202 -1.3925 0.5361
C -1.3660 3.5527 -1.3578
C -1.4440 0.5102 0.6750
Br -0.2052 -2.0571 -2.2014
H -2.1615 -0.0900 -1.2915
H -1.8409 4.2585 -0.6846
N 1.7017 -1.5901 0.2485
N -1.8915 0.3831 2.0468
C -0.6097 -2.2939 -0.2961
H -1.6881 3.6751 -2.3845
O 0.3538 5.0444 -1.6939
S -2.3300 -2.0314 0.0801
H 4.1206 -1.8902 -0.5975
H -1.4044 1.0461 2.6356
H -3.4208 0.0426 -0.0422
O -1.5548 2.2292 -0.9901
F 0.0894 -1.7690 1.8620
H 4.1722 -3.6593 -0.4134
C 2.3308 -2.8120 0.2018
N 0.1052 3.9082 -1.3376
C 0.0231 0.0936 0.3948
H -0.3735 -3.3298 -0.0804
SMILES: CC(=O)N[C@@]1(F)C[C@@](N)(C(=O)OC[N+](=O)[O-])CS[C@H]1Br

33
C9H13BrFN3O5S
O -0.0582 2.8553 -0.1110
O -1.6010 1.5480 0.8781
N 1.0533 1.0929 2.2744
C -0.4689 1.7188 0.5265
C -1.1051 -4.8065 -1.0445
H 2.7486 0.4143 0.4535
H -1.7674 -4.7630 -0.1819
O -1.9680 5.5143 1.0418
H 0.9404 -1.4321 -2.4966
C 0.6982 0.8022 0.8811
H -0.7134 4.5578 -0.9632
H -0.6999 -2.8604 0.4836
H -0.6737 -0.7645 1.3869
Br 2.6764 -2.2292 -0.9169
C -0.6326 -3.4417 -1.4744
C 0.2562 -0.6578 0.8246
C 1.2190 -1.0605 -1.5170
C 1.9484 1.0287 0.0411
H 2.2557 2.0717 0.0793
N -0.4194 -2.5675 -0.4350
O -0.4194 -3.1530 -2.6328
H -1.6147 -5.2764 -1.8785
H 1.2836 2.0764 2.3715
C 0.0153 -1.2174 -0.5707
N -1.1704 4.5960 1.0763
F -1.0024 -0.4776 -1.1697
S 1.7196 0.6362 -1.6987
H -0.2346 -5.4074 -0.7820
H 1.0342 -1.2479 1.3085
H -2.0194 3.4332 -0.4308
O -0.4975 4.2541 2.0295
H 0.2496 0.9298 2.8712
C -1.0323 3.8332 -0.2244
SMILES: CC(=O)N[C@@]1(F)C[C@](N)(C(=O)OC[N+](=O)[O-])CS[C@H]1Br